Geometry of Cc1ccc2c(F)cc(S(=O)(=O)C3(C(N)=O)CCCCC3)cc2n1, C17H19FN2O3S (computed, gas phase, Å, at the energy minimum)

Rotational constants (GHz): 0.426, 0.142, 0.132

43
C17H19FN2O3S
H -4.950 1.949 -1.406
H -2.573 2.928 2.035
C -1.867 -0.427 -0.218
C -2.867 1.484 -1.595
C 3.551 -3.193 0.790
C 1.344 -0.874 -0.808
H -1.153 2.935 0.049
C 2.836 0.897 0.727
C 1.842 1.395 -0.060
H -4.416 0.654 -0.348
H -3.708 3.607 -0.049
C 4.159 -1.011 1.623
C -1.482 1.978 0.458
C 3.136 -0.479 0.803
H 4.755 -0.350 2.236
C -4.134 1.628 -0.758
F 3.576 1.733 1.470
H -2.197 -2.303 -0.856
H 0.777 -1.563 -1.417
O -0.459 0.166 -2.891
H -4.833 2.720 0.968
H -3.021 1.251 1.768
C 3.780 -4.674 0.792
H -1.954 -1.157 -2.124
H 3.099 -5.153 0.096
S -0.234 1.090 -1.810
N -2.192 -1.345 -1.164
H 4.807 -4.903 0.508
O 0.035 2.469 -2.098
H -2.603 2.455 -2.022
H 3.618 -5.080 1.791
H -0.698 1.593 1.109
H 1.643 2.455 -0.112
C -2.765 2.182 1.263
C -3.923 2.622 0.376
N 2.599 -2.721 0.018
C 4.359 -2.360 1.615
H -3.022 0.796 -2.423
O -1.771 -0.703 0.962
C -1.687 1.020 -0.720
H 5.126 -2.811 2.229
C 1.093 0.474 -0.825
C 2.377 -1.375 0.016